Bonds broken and formed (computed, gas phase, 298.15 K, bond dissociation enthalpies in kJ/mol, ±2 kJ/mol)

CC(=O)CC(=O)C(C)=O + ammonia, N -> methylamine, CN + CC(=O)C(=O)CC=O; broken C-C in CC(=O)CC(=O)C(C)=O 360.5, N-H in ammonia, N 448.6; formed C-N in methylamine, CN 352.4, C-H in CC(=O)C(=O)CC=O 376.0; ΔH 809.1 - 728.4 = 80.7 kJ/mol

CC#CCC(=O)C=O + hydrogen peroxide, OO -> CC#CO + O=CC(=O)CO; broken C-C in CC#CCC(=O)C=O 482.4, O-O in hydrogen peroxide, OO 209.5; formed C-O in CC#CO 504.0, C-O in O=CC(=O)CO 363.6; ΔH 691.9 - 867.6 = -175.7 kJ/mol